Molecules in contact (calculated, isolated molecules, best geometry found, against the relaxed molecules far apart, from a machine-learned potential, ±0.4 kJ/mol):

pair	energy gained on contact (kJ/mol)	closest contact
NC(=O)/C=C/Cl with Oc1ccccc1	41	O···H 1.77 Å
OB(O)[C@@H]1CS1 with O=c1cc[nH]c(=O)[nH]1	45	H···O 1.76 Å